## Effects of one substituent, calculated (isolated molecules, 298.15 K, ±2 kJ/mol)

### Bond dissociation enthalpy

substituent    molecule                             product                                       bond dissociation enthalpy (kJ/mol)
silyl          CSCC(=O)CC(O)[SiH3]                  CS[CH]C(=O)CC(O)[SiH3] + [H]                  352.9
ethyl          CCC(O)CC(=O)CSC                      CCC(O)CC(=O)[CH]SC + [H]                      369.7
nitro          CSCC(=O)CC(O)[N+](=O)[O-]            CS[CH]C(=O)CC(O)[N+](=O)[O-] + [H]            349.7
H              CSCC(=O)CCO                          CS[CH]C(=O)CCO + [H]                          353.6
4-nitrophenyl  CSCC(=O)CC(O)c1ccc([N+](=O)[O-])cc1  CS[CH]C(=O)CC(O)c1ccc([N+](=O)[O-])cc1 + [H]  360.7
cyano          CSCC(=O)CC(O)C#N                     CS[CH]C(=O)CC(O)C#N + [H]                     346.9

substituent       molecule                     product                             bond dissociation enthalpy (kJ/mol)
trifluoromethoxy  COC(COC(F)(F)F)(OC)N(C)C     CO[C](OC)N(C)C + [CH2]OC(F)(F)F     354.7
nitro             COC(C[N+](=O)[O-])(OC)N(C)C  CO[C](OC)N(C)C + [CH2][N+](=O)[O-]  350.5
cyclobutyl        COC(CC1CCC1)(OC)N(C)C        CO[C](OC)N(C)C + [CH2]C1CCC1        343.4
trimethylsilyl    COC(C[Si](C)(C)C)(OC)N(C)C   CO[C](OC)N(C)C + [CH2][Si](C)(C)C   340.0
H                 COC(C)(OC)N(C)C              CO[C](OC)N(C)C + [CH3]              358.5
vinyl             C=CCC(OC)(OC)N(C)C           [CH2]C=C + CO[C](OC)N(C)C           291.7

### Hydration of the carbonyl group with O

substituent      molecule                            product                               reaction enthalpy (kJ/mol)
mercapto         CS(=O)(=O)c1cccc(C(=O)CS)c1         CS(=O)(=O)c1cccc(C(O)(O)CS)c1         -31.1
methoxycarbonyl  COC(=O)CC(=O)c1cccc(S(C)(=O)=O)c1   COC(=O)CC(O)(O)c1cccc(S(C)(=O)=O)c1   -33.7
tert-butyl       CC(C)(C)CC(=O)c1cccc(S(C)(=O)=O)c1  CC(C)(C)CC(O)(O)c1cccc(S(C)(=O)=O)c1  -7.4
carbamoyl        CS(=O)(=O)c1cccc(C(=O)CC(N)=O)c1    CS(=O)(=O)c1cccc(C(O)(O)CC(N)=O)c1    -29.4
ethyl            CCCC(=O)c1cccc(S(C)(=O)=O)c1        CCCC(O)(O)c1cccc(S(C)(=O)=O)c1        -14.6
hydroxymethyl    CS(=O)(=O)c1cccc(C(=O)CCO)c1        CS(=O)(=O)c1cccc(C(O)(O)CCO)c1        -19.8
aminomethyl      CS(=O)(=O)c1cccc(C(=O)CCN)c1        CS(=O)(=O)c1cccc(C(O)(O)CCN)c1        -31.7
methylthio       CSCC(=O)c1cccc(S(C)(=O)=O)c1        CSCC(O)(O)c1cccc(S(C)(=O)=O)c1        -25.0